Computed positions (Å), a molecule relaxed and distorted. Atoms in the order of the SMILES, hydrogens last

CC(=O)N/C=C/[C@@H]1C[C@H]1c1ccc(C)cc1:

Relaxed:
C1: at (-6.383, 0.810, 0.844)
C2: at (-5.048, 0.144, 1.065)
O3: at (-4.950, -1.011, 1.429)
N4: at (-3.955, 0.936, 0.833)
C5: at (-2.647, 0.481, 1.008)
C6: at (-1.565, 1.238, 0.815)
C7: at (-0.193, 0.742, 0.995)
C8: at (0.891, 1.678, 1.449)
C9: at (0.893, 1.180, 0.029)
C10: at (1.906, 0.212, -0.451)
C11: at (2.471, -0.754, 0.386)
C12: at (3.413, -1.652, -0.096)
C13: at (3.828, -1.621, -1.428)
C14: at (4.829, -2.613, -1.948)
C15: at (3.267, -0.656, -2.260)
C16: at (2.321, 0.244, -1.780)
H17: at (-6.303, 1.809, 0.423)
H18: at (-6.977, 0.184, 0.184)
H19: at (-6.900, 0.867, 1.800)
H20: at (-4.102, 1.884, 0.535)
H21: at (-2.595, -0.553, 1.316)
H22: at (-1.678, 2.275, 0.505)
H23: at (-0.114, -0.284, 1.331)
H24: at (0.618, 2.710, 1.617)
H25: at (1.653, 1.291, 2.110)
H26: at (0.574, 1.896, -0.718)
H27: at (2.177, -0.810, 1.427)
H28: at (3.836, -2.388, 0.575)
H29: at (5.296, -2.253, -2.863)
H30: at (4.352, -3.567, -2.171)
H31: at (5.613, -2.800, -1.216)
H32: at (3.574, -0.605, -3.297)
H33: at (1.901, 0.985, -2.449)

576.2 kJ/mol higher:
C1: at (-6.371, 0.890, 0.838)
C2: at (-5.086, 0.176, 1.130)
O3: at (-5.013, -1.076, 1.393)
N4: at (-3.907, 0.775, 0.844)
C5: at (-2.650, 0.474, 0.940)
C6: at (-1.621, 1.178, 0.828)
C7: at (-0.141, 0.736, 0.913)
C8: at (0.863, 1.692, 1.373)
C9: at (0.943, 1.246, 0.154)
C10: at (1.937, 0.150, -0.530)
C11: at (2.523, -0.822, 0.341)
C12: at (3.413, -1.597, -0.133)
C13: at (3.830, -1.539, -1.390)
C14: at (4.785, -2.586, -1.782)
C15: at (3.317, -0.683, -2.301)
C16: at (2.394, 0.187, -1.757)
H17: at (-6.157, 1.906, 0.366)
H18: at (-7.068, 0.182, 0.234)
H19: at (-6.874, 0.791, 1.743)
H20: at (-4.225, 1.786, 0.508)
H21: at (-2.665, -0.492, 1.215)
H22: at (-1.783, 2.337, 0.547)
H23: at (-0.067, -0.321, 1.272)
H24: at (0.760, 2.691, 1.657)
H25: at (1.673, 1.329, 2.026)
H26: at (0.489, 1.952, -0.790)
H27: at (2.099, -0.644, 1.324)
H28: at (3.746, -2.355, 0.505)
H29: at (5.248, -2.237, -2.779)
H30: at (4.421, -3.535, -2.213)
H31: at (5.594, -2.872, -1.174)
H32: at (3.439, -0.649, -3.294)
H33: at (1.874, 0.991, -2.478)